Conformers of COC(=O)[C@@H]1C=C1C(F)(F)F (computed, gas phase, atoms numbered as in the SMILES, hydrogens last, ±0.004 eV)

conformer,shape,energy above the lowest (eV)
1,C1-O2-C3-O4 0°; O2-C3-C5-C6 -154°; C6-C7-C8-F9 118°,0.000
2,C1-O2-C3-O4 -1°; O2-C3-C5-C6 29°; C6-C7-C8-F9 120°,0.020